## Computed enthalpies of isomers (isolated molecules, 298.15 K)

### C11H11FO (±0.2 kcal/mol)

| isomer | ΔH relative to the lowest isomer listed (kcal/mol) |
| --- | --- |
| Fc1ccc(/C=C\C[C@@H]2CO2)cc1 | 1.2 |
| Fc1ccc(/C=C/C[C@@H]2CO2)cc1 | 0.0 |

### C5H7N3O (±0.4 kcal/mol)

| isomer | ΔH relative to the lowest isomer listed (kcal/mol) |
| --- | --- |
| CO/N=C/n1ccnc1 | 60.2 |
| C=C(OC)c1cn[nH]n1 | 47.7 |
| C=Cc1[nH]nnc1CO | 45.1 |
| CNc1cnncc1O | 36.3 |
| Cc1nncc(CO)n1 | 34.6 |
| NNc1cnccc1O | 30.6 |
| c1nc2c(o1)CNCN2 | 28.2 |
| C=Cc1ncn(CO)n1 | 28.0 |
| CC(=O)c1ncnn1C | 13.3 |
| OCCc1ncncn1 | 11.5 |
| NCc1nccnc1O | 8.5 |
| NC(=O)Cn1ccnc1 | 0.0 |

### C8H8O3 (±0.2 kcal/mol)

| isomer | ΔH relative to the lowest isomer listed (kcal/mol) |
| --- | --- |
| C#C[C@@H](C=C)O/C=C\C(=O)O | 3.7 |
| C#C[C@@H](C=C)O/C=C/C(=O)O | 0.0 |

### C11H15N3O2S (±0.3 kcal/mol)

| isomer | ΔH relative to the lowest isomer listed (kcal/mol) |
| --- | --- |
| O=C(O[C@@H]1CC[C@H]2CCC[C@H]2C1)c1nnsn1 | 0.8 |
| O=C(O[C@@H]1CC[C@@H]2CCC[C@@H]2C1)c1nnsn1 | 0.6 |
| O=C(O[C@@H]1CC[C@H]2CCC[C@@H]2C1)c1nnsn1 | 0.2 |
| O=C(O[C@@H]1CC[C@@H]2CCC[C@H]2C1)c1nnsn1 | 0.0 |

### C17H26N6 (±0.3 kcal/mol)

| isomer | ΔH relative to the lowest isomer listed (kcal/mol) |
| --- | --- |
| C1CCc2c(nnnc2/N=N/[C@@H]2CNCCC[C@@H]3CCC[C@@H]32)C1 | 3.0 |
| C1CCc2c(nnnc2/N=N/[C@@H]2CNCCC[C@@H]3CCC[C@H]32)C1 | 0.9 |
| C1CCc2c(nnnc2/N=N/[C@@H]2CNCCC[C@H]3CCC[C@@H]32)C1 | 0.0 |

### C11H18F3NO2S (±0.8 kcal/mol)

| isomer | ΔH relative to the lowest isomer listed (kcal/mol) |
| --- | --- |
| CC(C)[C@@H]1CSC[C@@H](/C=N/O)C[C@H]1OC(F)(F)F | 54.1 |
| CO[C@@H]1CSC[C@@H](CCNC(C)=O)[C@H]1C(F)(F)F | 13.9 |
| NS(=O)(=O)[C@@H]1CC[C@@H]2CCC[C@H](C(F)(F)F)[C@H]2C1 | 0.0 |

### C15H15F3N2O (±0.9 kcal/mol)

| isomer | ΔH relative to the lowest isomer listed (kcal/mol) |
| --- | --- |
| C=Cc1[nH]nc(C)c1Oc1c(CC)cccc1C(F)(F)F | 14.7 |
| FC(F)(F)OC1(NCCc2cnc3ccccc3c2)CC1 | 4.1 |
| N#Cc1cccc(/N=C/C2CCCCC2)c1OC(F)(F)F | 0.0 |

### C6H11F2N3OS (±0.2 kcal/mol)

| isomer | ΔH relative to the lowest isomer listed (kcal/mol) |
| --- | --- |
| C[C@@](N)(F)[C@]1(F)CSCN1C(N)=O | 0.8 |
| C[C@@](N)(F)[C@@]1(F)CSCN1C(N)=O | 0.0 |